Enthalpies of isomers, computed (gas phase, 298.15 K)

C5H8F2N4O3 (±0.2 kcal/mol)

isomer                             enthalpy above the lowest of these (kcal/mol)
ON[C@@](O)(C(F)F)[C@@H](O)n1cncn1  0.2
ON[C@@](O)(C(F)F)[C@H](O)n1cncn1   0.0

C11H19NO2 (±0.2 kcal/mol)

isomer                          enthalpy above the lowest of these (kcal/mol)
CC(=O)N[C@@]12CCCCO[C@@H]1CCC2  1.0
CC(=O)N[C@@]12CCCCO[C@H]1CCC2   0.0

C8H14O3S (±0.2 kcal/mol)

isomer                    enthalpy above the lowest of these (kcal/mol)
C=C(CO/C=C\CC)S(C)(=O)=O  0.2
C=C(CO/C=C/CC)S(C)(=O)=O  0.0

C11H14N2O4 (±0.7 kcal/mol)

isomer                                      enthalpy above the lowest of these (kcal/mol)
CN(C)CC(=O)[C@@H](O)c1ccc([N+](=O)[O-])cc1  23.0
CC(=O)CC[C@@](N)(O)c1ccc([N+](=O)[O-])cc1   0.0

C8H7F3N2O (±0.2 kcal/mol)

isomer                     enthalpy above the lowest of these (kcal/mol)
O/N=C(/CC(F)(F)F)c1ccncc1  1.7
O/N=C(\CC(F)(F)F)c1ccncc1  0.0

C8H15NO (±0.2 kcal/mol)

isomer                   enthalpy above the lowest of these (kcal/mol)
CC[C@@H](C=O)/C=C\N(C)C  4.5
CC[C@@H](C=O)/C=C/N(C)C  0.0